## Computed bond strengths (isolated molecules, 298.15 K, ±0.5 kcal/mol)

### O=[N+]([O-])C1CCOC1

bond	radicals formed	bond dissociation enthalpy (kcal/mol)
C-N	O=[N+][O-] + [CH]1CCOC1	60.2
C-H	O=[N+]([O-])C1[CH]OCC1 + hydrogen atom, [H]	92.0
C-H	O=[N+]([O-])[C]1CCOC1 + hydrogen atom, [H]	94.8
C-H	O=[N+]([O-])C1C[CH]OC1 + hydrogen atom, [H]	94.9
C-H	O=[N+]([O-])C1[CH]COC1 + hydrogen atom, [H]	99.1

### CC(C)(C)CNC(=O)C(N)CN

bond	radicals formed	bond dissociation enthalpy (kcal/mol)
C-C	CC(C)(C)CNC(=O)[CH]N + [CH2]N	72.8
C-C	tert-butyl radical, C[C](C)C + [CH2]NC(=O)C(N)CN	80.9
C-C	CC(C)(C)CN[C]=O + N[CH]CN	83.9
C-H	CC(C)(C)CNC(=O)[C](N)CN + hydrogen atom, [H]	84.1
C-N	CC(C)(C)CNC(=O)[CH]CN + amino radical, [NH2]	85.5
C-C	methyl radical, [CH3] + C[C](C)CNC(=O)C(N)CN	88.1
C-N	[CH2]C(N)C(=O)NCC(C)(C)C + amino radical, [NH2]	89.0
C-H	CC(C)(C)CNC(=O)C(N)[CH]N + hydrogen atom, [H]	94.1
C-H	CC(C)(C)[CH]NC(=O)C(N)CN + hydrogen atom, [H]	95.0
C-N	CC(C)(C)C[NH] + NCC(N)[C]=O	99.8
N-H	CC(C)(C)CNC(=O)C(N)C[NH] + hydrogen atom, [H]	100.8
N-H	CC(C)(C)CNC(=O)C([NH])CN + hydrogen atom, [H]	101.3
C-N	[CH2]C(C)(C)C + [NH]C(=O)C(N)CN	101.4
C-H	[CH2]C(C)(C)CNC(=O)C(N)CN + hydrogen atom, [H]	102.2
N-H	CC(C)(C)C[N]C(=O)C(N)CN + hydrogen atom, [H]	111.4

### C#CCOc1cc(C(=O)OC)c(C(C)(C)C=O)c(C(N)O)c1

bond	radicals formed	bond dissociation enthalpy (kcal/mol)
C-O	C#C[CH2] + COC(=O)c1cc([O])cc(C(N)O)c1C(C)(C)C=O	53.2
C-C	C#CCOc1cc(C(=O)OC)c([C](C)C=O)c(C(N)O)c1 + methyl radical, [CH3]	66.4
C-C	C#CCOc1cc(C(=O)OC)c([C](C)C)c(C(N)O)c1 + formyl radical, [CH]=O	69.4
C-N	C#CCOc1cc([CH]O)c(C(C)(C)C=O)c(C(=O)OC)c1 + amino radical, [NH2]	78.2
C-C	C#CCOc1cc(C(=O)OC)[c]c(C(N)O)c1 + C[C](C)C=O	78.5
C-O	C#CCOc1cc([CH]N)c(C(C)(C)C=O)c(C(=O)OC)c1 + hydroxyl radical, [OH]	80.5
C-H	C#CCOc1cc([C](N)O)c(C(C)(C)C=O)c(C(=O)OC)c1 + hydrogen atom, [H]	81.6
C-O	C#CCOc1cc(C([O])=O)c(C(C)(C)C=O)c(C(N)O)c1 + methyl radical, [CH3]	86.1
C-H	C#C[CH]Oc1cc(C(=O)OC)c(C(C)(C)C=O)c(C(N)O)c1 + hydrogen atom, [H]	86.5
C-H	C#CCOc1cc(C(=O)OC)c(C(C)(C)[C]=O)c(C(N)O)c1 + hydrogen atom, [H]	89.2
C-C	C#CCOc1c[c]c(C(C)(C)C=O)c(C(=O)OC)c1 + N[CH]O	91.2
C-C	C#CCOc1c[c]c(C(C)(C)C=O)c(C(N)O)c1 + CO[C]=O	97.7
C-O	C#CCOc1cc([C]=O)c(C(C)(C)C=O)c(C(N)O)c1 + methoxy radical, C[O]	98.0
C-H	C#CCOc1cc(C(=O)OC)c(C([CH2])(C)C=O)c(C(N)O)c1 + hydrogen atom, [H]	98.5
C-H	C#CCOc1cc(C(=O)O[CH2])c(C(C)(C)C=O)c(C(N)O)c1 + hydrogen atom, [H]	99.3
N-H	C#CCOc1cc(C(=O)OC)c(C(C)(C)C=O)c(C([NH])O)c1 + hydrogen atom, [H]	102.3
C-O	C#CC[O] + COC(=O)c1c[c]cc(C(N)O)c1C(C)(C)C=O	102.7
O-H	C#CCOc1cc(C(=O)OC)c(C(C)(C)C=O)c(C(N)[O])c1 + hydrogen atom, [H]	106.4
C-H	C#CCOc1[c]c(C(N)O)c(C(C)(C)C=O)c(C(=O)OC)c1 + hydrogen atom, [H]	112.4
C-H	C#CCOc1[c]c(C(=O)OC)c(C(C)(C)C=O)c(C(N)O)c1 + hydrogen atom, [H]	115.3
C-C	[C]#C + [CH2]Oc1cc(C(=O)OC)c(C(C)(C)C=O)c(C(N)O)c1	120.1
C-H	[C]#CCOc1cc(C(=O)OC)c(C(C)(C)C=O)c(C(N)O)c1 + hydrogen atom, [H]	133.6

### NC(=O)c1cccnc1C1CC1

bond	radicals formed	bond dissociation enthalpy (kcal/mol)
C-N	amino radical, [NH2] + O=[C]c1cccnc1C1CC1	96.3
C-C	N[C]=O + [c]1cccnc1C1CC1	98.2
C-H	NC(=O)c1cccnc1[C]1CC1 + hydrogen atom, [H]	100.7
C-C	NC(=O)c1[c]nccc1 + [CH]1CC1	105.9
C-H	NC(=O)c1cc[c]nc1C1CC1 + hydrogen atom, [H]	106.9
C-H	NC(=O)c1cccnc1C1[CH]C1 + hydrogen atom, [H]	108.5
N-H	[NH]C(=O)c1cccnc1C1CC1 + hydrogen atom, [H]	110.8
C-H	NC(=O)c1[c]ccnc1C1CC1 + hydrogen atom, [H]	110.8
C-H	NC(=O)c1c[c]cnc1C1CC1 + hydrogen atom, [H]	113.9

### OCCc1ccc(S)o1

bond	radicals formed	bond dissociation enthalpy (kcal/mol)
S-H	OCCc1ccc([S])o1 + hydrogen atom, [H]	72.0
C-C	[CH2]O + [CH2]c1ccc(S)o1	72.1
C-H	OC[CH]c1ccc(S)o1 + hydrogen atom, [H]	86.9
C-S	OCCc1cc[c]o1 + sulfanyl radical, [SH]	94.9
C-H	O[CH]Cc1ccc(S)o1 + hydrogen atom, [H]	95.3
C-O	hydroxyl radical, [OH] + [CH2]Cc1ccc(S)o1	95.8
O-H	[O]CCc1ccc(S)o1 + hydrogen atom, [H]	106.1
C-C	[CH2]CO + Sc1cc[c]o1	113.1
C-H	OCCc1[c]cc(S)o1 + hydrogen atom, [H]	119.9
C-H	OCCc1c[c]c(S)o1 + hydrogen atom, [H]	120.3

### O=CC1CCNC(=O)C1

bond	radicals formed	bond dissociation enthalpy (kcal/mol)
C-C	formyl radical, [CH]=O + O=C1C[CH]CCN1	81.7
C-H	O=C[C]1CCNC(=O)C1 + hydrogen atom, [H]	86.8
C-H	O=[C]C1CCNC(=O)C1 + hydrogen atom, [H]	89.7
C-H	O=CC1C[CH]NC(=O)C1 + hydrogen atom, [H]	91.1
C-H	O=CC1[CH]C(=O)NCC1 + hydrogen atom, [H]	94.2
C-H	O=CC1[CH]CNC(=O)C1 + hydrogen atom, [H]	99.9
N-H	O=CC1CC[N]C(=O)C1 + hydrogen atom, [H]	108.1

### C=CC(C=O)CN

bond	radicals formed	bond dissociation enthalpy (kcal/mol)
C-C	C=C[CH]C=O + [CH2]N	63.0
C-C	C=C[CH]CN + formyl radical, [CH]=O	69.9
C-H	C=C[C](C=O)CN + hydrogen atom, [H]	80.6
C-N	[CH2]C(C=C)C=O + amino radical, [NH2]	87.0
C-H	C=CC([C]=O)CN + hydrogen atom, [H]	90.0
C-C	vinyl radical, [CH]=C + NC[CH]C=O	91.6
C-H	C=CC([CH]N)C=O + hydrogen atom, [H]	92.2
N-H	C=CC(C=O)C[NH] + hydrogen atom, [H]	101.2
C-H	C=[C]C(C=O)CN + hydrogen atom, [H]	108.6
C-H	[CH]=CC(C=O)CN + hydrogen atom, [H]	110.8